Conformers, computed (isolated molecules, atoms numbered as in the SMILES, hydrogens last, ±0.1 kcal/mol):

C#CN(O)C(=O)O:

conformer	shape	energy above the lowest (kcal/mol)
1	C2-N3-O4-H9 -179°; C2-N3-C5-O6 179°; N3-C5-O7-H10 180°; hydrogen bond O4-H···O6 1.98 Å	0.00
2	C2-N3-O4-H9 177°; C2-N3-C5-O6 -177°; N3-C5-O7-H10 -1°; hydrogen bond O4-H···O6 1.98 Å	1.85
3	C2-N3-O4-H9 94°; C2-N3-C5-O6 -26°; N3-C5-O7-H10 -9°; hydrogen bond O7-H···O4 1.94 Å	2.09
4	C2-N3-O4-H9 178°; C2-N3-C5-O6 1°; N3-C5-O7-H10 180°	3.67

OB(O)[C@H](Oc1ccccc1)[C@H]1CCCC[C@H]2NCC[C@H]2C1:

conformer	shape	energy above the lowest (kcal/mol)
1	H23-O1-B2-O3 180°; O1-B2-O3-H24 179°; O1-B2-C4-O5 -172°; B2-C4-O5-C6 80°; C4-O5-C6-C7 -8°	0.00
2	H23-O1-B2-O3 2°; O1-B2-O3-H24 3°; O1-B2-C4-O5 -162°; B2-C4-O5-C6 67°; C4-O5-C6-C7 -175°	2.34
3	H23-O1-B2-O3 -177°; O1-B2-O3-H24 2°; O1-B2-C4-O5 -106°; B2-C4-O5-C6 162°; C4-O5-C6-C7 166°	2.85
4	H23-O1-B2-O3 1°; O1-B2-O3-H24 4°; O1-B2-C4-O5 -139°; B2-C4-O5-C6 65°; C4-O5-C6-C7 4°	3.38